## Conformers (computed, isolated molecules, atoms numbered as in the SMILES, hydrogens last, ±0.1 kcal/mol)

### CN(COCN)c1nnno1

conformer: shape | ΔE (kcal/mol)
1: C1-N2-C3-O4 71°; N2-C3-O4-C5 98°; C3-O4-C5-N6 -71°; O4-C5-N6-H19 -56°; C1-N2-C7-N8 -175°; hydrogen bond N6-H···N8 2.26 Å | 0.00
2: C1-N2-C3-O4 -61°; N2-C3-O4-C5 -72°; C3-O4-C5-N6 -174°; O4-C5-N6-H19 -62°; C1-N2-C7-N8 -8° | 0.31
3: C1-N2-C3-O4 -71°; N2-C3-O4-C5 -73°; C3-O4-C5-N6 -175°; O4-C5-N6-H19 -62°; C1-N2-C7-N8 177° | 0.45
4: C1-N2-C3-O4 -70°; N2-C3-O4-C5 -176°; C3-O4-C5-N6 178°; O4-C5-N6-H19 60°; C1-N2-C7-N8 -13° | 1.63
5: C1-N2-C3-O4 -72°; N2-C3-O4-C5 -176°; C3-O4-C5-N6 179°; O4-C5-N6-H19 -60°; C1-N2-C7-N8 173° | 2.65

### CN(COCO)[C@H]1C[C@H]2N[C@@H](C(C)(C)C)S[C@H]2O[C@@H]1C(N)=O

1: C1-N2-C3-O4 158°; N2-C3-O4-C5 131°; C3-O4-C5-O6 -80°; O4-C5-O6-H30 76°; C1-N2-C7-C8 -80°; hydrogen bond O6-H···O22 1.87 Å | 0.00
2: C1-N2-C3-O4 -62°; N2-C3-O4-C5 169°; C3-O4-C5-O6 -72°; O4-C5-O6-H30 -64°; C1-N2-C7-C8 96° | 1.56
3: C1-N2-C3-O4 -172°; N2-C3-O4-C5 73°; C3-O4-C5-O6 -127°; O4-C5-O6-H30 73°; C1-N2-C7-C8 -49°; hydrogen bond O6-H···O22 1.80 Å | 3.25
4: C1-N2-C3-O4 -61°; N2-C3-O4-C5 -174°; C3-O4-C5-O6 -72°; O4-C5-O6-H30 86°; C1-N2-C7-C8 97° | 3.71
5: C1-N2-C3-O4 -167°; N2-C3-O4-C5 -174°; C3-O4-C5-O6 -68°; O4-C5-O6-H30 -64°; C1-N2-C7-C8 -46° | 5.58

### CN(COCO)[C@H]1C[C@H]2N[C@@H](C(C)(C)C)S[C@@H]2O[C@H]1C(N)=O

1: C1-N2-C3-O4 -69°; N2-C3-O4-C5 -175°; C3-O4-C5-O6 60°; O4-C5-O6-H30 46°; C1-N2-C7-C8 64°; N2 on C7 equatorial; N10 on C9 equatorial; S16 on C17 equatorial; C20 on C19 axial; hydrogen bond O6-H···O22 2.00 Å | 0.00
2: C1-N2-C3-O4 -165°; N2-C3-O4-C5 103°; C3-O4-C5-O6 -62°; O4-C5-O6-H30 -58°; C1-N2-C7-C8 32°; N2 on C7 equatorial; N10 on C9 equatorial; S16 on C17 equatorial; C20 on C19 axial; hydrogen bond N21-H···N2 1.93 Å | 1.37
3: C1-N2-C3-O4 66°; N2-C3-O4-C5 77°; C3-O4-C5-O6 67°; O4-C5-O6-H30 66°; C1-N2-C7-C8 176°; N2 on C7 equatorial; N10 on C9 equatorial; S16 on C17 equatorial; C20 on C19 axial; hydrogen bond N21-H···N2 1.95 Å | 1.49
4: C1-N2-C3-O4 -74°; N2-C3-O4-C5 178°; C3-O4-C5-O6 67°; O4-C5-O6-H30 66°; C1-N2-C7-C8 38°; N2 on C7 equatorial; N10 on C9 equatorial; S16 on C17 equatorial; C20 on C19 axial; hydrogen bond N21-H···N2 1.96 Å | 2.04
5: C1-N2-C3-O4 -66°; N2-C3-O4-C5 -178°; C3-O4-C5-O6 72°; O4-C5-O6-H30 -96°; C1-N2-C7-C8 167°; N2 on C7 equatorial; N10 on C9 equatorial; S16 on C17 equatorial; C20 on C19 axial; hydrogen bond N21-H···N2 1.96 Å | 3.08

### CN(COCSC1CCCC1)c1nc(CNCC(N)=O)no1

1: C1-N2-C3-O4 -60°; N2-C3-O4-C5 -65°; C3-O4-C5-S6 -60°; O4-C5-S6-C7 114°; C5-S6-C7-C8 85° | 0.00
2: C1-N2-C3-O4 -72°; N2-C3-O4-C5 -171°; C3-O4-C5-S6 -70°; O4-C5-S6-C7 -67°; C5-S6-C7-C8 -74° | 0.40
3: C1-N2-C3-O4 73°; N2-C3-O4-C5 75°; C3-O4-C5-S6 71°; O4-C5-S6-C7 67°; C5-S6-C7-C8 -81° | 0.42
4: C1-N2-C3-O4 -71°; N2-C3-O4-C5 -71°; C3-O4-C5-S6 -67°; O4-C5-S6-C7 -78°; C5-S6-C7-C8 57° | 0.76
5: C1-N2-C3-O4 -67°; N2-C3-O4-C5 178°; C3-O4-C5-S6 -177°; O4-C5-S6-C7 70°; C5-S6-C7-C8 49° | 4.08

### CN(CO[Si](C)(C)C)c1n[nH]cc1/C=N/O

1: C1-N2-C3-O4 -61°; N2-C3-O4-Si5 -102°; C3-O4-Si5-C6 91°; C1-N2-C9-N10 9°; C12-C13-C14-N15 26° | 0.00
2: C1-N2-C3-O4 69°; N2-C3-O4-Si5 61°; C3-O4-Si5-C6 -89°; C1-N2-C9-N10 113°; C12-C13-C14-N15 -15° | 1.95
3: C1-N2-C3-O4 -102°; N2-C3-O4-Si5 49°; C3-O4-Si5-C6 49°; C1-N2-C9-N10 -6°; C12-C13-C14-N15 -24° | 2.00
4: C1-N2-C3-O4 -66°; N2-C3-O4-Si5 -81°; C3-O4-Si5-C6 -52°; C1-N2-C9-N10 -16°; C12-C13-C14-N15 -22° | 2.32
5: C1-N2-C3-O4 56°; N2-C3-O4-Si5 152°; C3-O4-Si5-C6 -176°; C1-N2-C9-N10 -121°; C12-C13-C14-N15 19° | 2.95

### CN(COc1ccc2ccccc2c1)C1CC1

1: C1-N2-C3-O4 -63°; N2-C3-O4-C5 -180°; C3-O4-C5-C6 -177°; C1-N2-C15-C16 -152° | 0.00
2: C1-N2-C3-O4 64°; N2-C3-O4-C5 177°; C3-O4-C5-C6 1°; C1-N2-C15-C16 83° | 1.66
3: C1-N2-C3-O4 64°; N2-C3-O4-C5 -180°; C3-O4-C5-C6 0°; C1-N2-C15-C16 81° | 1.68
4: C1-N2-C3-O4 -62°; N2-C3-O4-C5 -76°; C3-O4-C5-C6 -171°; C1-N2-C15-C16 84° | 1.72